# Calculated conformers (gas phase, atoms numbered as in the SMILES, hydrogens last, ±0.4 kJ/mol)

## OC[C@H](O)[C@H](O)B(O)O

{"conformer": "1", "shape": "H10-O1-C2-C3 -71°; O1-C2-C3-O4 61°; C2-C3-O4-H14 -103°; C2-C3-C5-O6 69°; C3-C5-O6-H16 -47°; hydrogen bond O4-H···O6 2.23 Å; hydrogen bond O6-H···O1 1.98 Å; hydrogen bond O8-H···O6 2.24 Å", "energy_above_the_lowest_kj_per_mol": 0.00}
{"conformer": "2", "shape": "H10-O1-C2-C3 -154°; O1-C2-C3-O4 179°; C2-C3-O4-H14 163°; C2-C3-C5-O6 60°; C3-C5-O6-H16 47°; hydrogen bond O9-H···O6 2.16 Å", "energy_above_the_lowest_kj_per_mol": 5.85}
{"conformer": "3", "shape": "H10-O1-C2-C3 -55°; O1-C2-C3-O4 69°; C2-C3-O4-H14 72°; C2-C3-C5-O6 -47°; C3-C5-O6-H16 76°; hydrogen bond O8-H···O4 2.10 Å; hydrogen bond O9-H···O6 2.17 Å", "energy_above_the_lowest_kj_per_mol": 7.24}
{"conformer": "4", "shape": "H10-O1-C2-C3 67°; O1-C2-C3-O4 176°; C2-C3-O4-H14 51°; C2-C3-C5-O6 60°; C3-C5-O6-H16 53°; hydrogen bond O9-H···O6 2.17 Å", "energy_above_the_lowest_kj_per_mol": 21.49}
{"conformer": "5", "shape": "H10-O1-C2-C3 -176°; O1-C2-C3-O4 -177°; C2-C3-O4-H14 179°; C2-C3-C5-O6 -172°; C3-C5-O6-H16 -134°; hydrogen bond O6-H···O8 2.10 Å", "energy_above_the_lowest_kj_per_mol": 32.28}

## OC[C@H](O)[C@@H](O)B(O)O

{"conformer": "1", "shape": "H10-O1-C2-C3 -172°; O1-C2-C3-O4 71°; C2-C3-O4-H14 -82°; C2-C3-C5-O6 73°; C3-C5-O6-H16 -57°; hydrogen bond O4-H···O6 2.26 Å; hydrogen bond O6-H···O1 1.96 Å; hydrogen bond O8-H···O6 2.13 Å", "energy_above_the_lowest_kj_per_mol": 0.00}
{"conformer": "2", "shape": "H10-O1-C2-C3 169°; O1-C2-C3-O4 67°; C2-C3-O4-H14 -72°; C2-C3-C5-O6 -58°; C3-C5-O6-H16 -72°; hydrogen bond O4-H···O9 2.11 Å; hydrogen bond O8-H···O6 2.16 Å", "energy_above_the_lowest_kj_per_mol": 8.02}
{"conformer": "3", "shape": "H10-O1-C2-C3 45°; O1-C2-C3-O4 -55°; C2-C3-O4-H14 -78°; C2-C3-C5-O6 70°; C3-C5-O6-H16 -89°; hydrogen bond O1-H···O4 2.28 Å; hydrogen bond O4-H···O6 2.17 Å; hydrogen bond O8-H···O4 2.01 Å", "energy_above_the_lowest_kj_per_mol": 15.14}
{"conformer": "4", "shape": "H10-O1-C2-C3 48°; O1-C2-C3-O4 -57°; C2-C3-O4-H14 -166°; C2-C3-C5-O6 166°; C3-C5-O6-H16 106°; hydrogen bond O1-H···O4 2.23 Å; hydrogen bond O4-H···O6 2.12 Å; hydrogen bond O6-H···O8 2.15 Å", "energy_above_the_lowest_kj_per_mol": 25.12}
{"conformer": "5", "shape": "H10-O1-C2-C3 -158°; O1-C2-C3-O4 -169°; C2-C3-O4-H14 -164°; C2-C3-C5-O6 176°; C3-C5-O6-H16 87°; hydrogen bond O4-H···O6 2.23 Å", "energy_above_the_lowest_kj_per_mol": 31.29}

## CP(C)[C@H]1N[C@H]1CCl

{"conformer": "1", "shape": "C1-P2-C4-N5 -174°; N5-C6-C7-Cl8 154°", "energy_above_the_lowest_kj_per_mol": 0.00}
{"conformer": "2", "shape": "C1-P2-C4-N5 -171°; N5-C6-C7-Cl8 158°", "energy_above_the_lowest_kj_per_mol": 1.95}
{"conformer": "3", "shape": "C1-P2-C4-N5 82°; N5-C6-C7-Cl8 -87°", "energy_above_the_lowest_kj_per_mol": 4.62}
{"conformer": "4", "shape": "C1-P2-C4-N5 87°; N5-C6-C7-Cl8 -75°", "energy_above_the_lowest_kj_per_mol": 6.18}